Acidities, computed (isolated molecules, 298.15 K, machine-learned potential, ±2 kJ/mol)

C#CCC(C)CCl:

{"ion_formed": "[C-]#CCC(C)CCl", "atom": "C", "deprotonation_enthalpy_kj_per_mol": 1567}

C#CCC(C)CN(C)C:

{"ion_formed": "[C-]#CCC(C)CN(C)C", "atom": "C", "deprotonation_enthalpy_kj_per_mol": 1589}

C#CCC(C)CS(C)(=O)=O:

{"ion_formed": "C#CCC(C)[CH-]S(C)(=O)=O", "atom": "C", "deprotonation_enthalpy_kj_per_mol": 1520}
{"ion_formed": "C#CCC(C)CS([CH2-])(=O)=O", "atom": "C", "deprotonation_enthalpy_kj_per_mol": 1521}
{"ion_formed": "[C-]#CCC(C)CS(C)(=O)=O", "atom": "C", "deprotonation_enthalpy_kj_per_mol": 1531}

C=CCC(C)CC(=O)O:

{"ion_formed": "C=CCC(C)CC(=O)[O-]", "atom": "O", "deprotonation_enthalpy_kj_per_mol": 1438}
{"ion_formed": "C=CCC(C)[CH-]C(=O)O", "atom": "C", "deprotonation_enthalpy_kj_per_mol": 1532}

C=CCC(C)CC(N)=O:

{"ion_formed": "C=CCC(C)CC([NH-])=O", "atom": "N", "deprotonation_enthalpy_kj_per_mol": 1499}
{"ion_formed": "C=CCC(C)[CH-]C(N)=O", "atom": "C", "deprotonation_enthalpy_kj_per_mol": 1556}